# Conformers (computed, gas phase, atoms numbered as in the SMILES, hydrogens last, ±0.4 kJ/mol)

## CS(=O)(=O)c1cccc2c1C[C@@H](C#Cc1cc[nH]n1)CC2

{"conformer": "1", "shape": "C1-S2-C5-C6 103°", "energy_above_the_lowest_kj_per_mol": 0.00}
{"conformer": "2", "shape": "C1-S2-C5-C6 103°", "energy_above_the_lowest_kj_per_mol": 0.02}
{"conformer": "3", "shape": "C1-S2-C5-C6 102°", "energy_above_the_lowest_kj_per_mol": 0.23}
{"conformer": "4", "shape": "C1-S2-C5-C6 102°", "energy_above_the_lowest_kj_per_mol": 1.38}

## CS(=O)(=O)c1cccc2c1NCC[C@@H]2C[C@@H]1CCCS1

{"conformer": "1", "shape": "C1-S2-C5-C6 -103°; C13-C14-C15-C16 57°; C14-C15-C16-C17 174°; hydrogen bond N11-H···O4 1.98 Å", "energy_above_the_lowest_kj_per_mol": 0.00}
{"conformer": "2", "shape": "C1-S2-C5-C6 -107°; C13-C14-C15-C16 55°; C14-C15-C16-C17 174°; hydrogen bond N11-H···O3 1.99 Å", "energy_above_the_lowest_kj_per_mol": 0.98}
{"conformer": "3", "shape": "C1-S2-C5-C6 105°; C13-C14-C15-C16 52°; C14-C15-C16-C17 173°; hydrogen bond N11-H···O3 1.98 Å", "energy_above_the_lowest_kj_per_mol": 4.35}
{"conformer": "4", "shape": "C1-S2-C5-C6 104°; C13-C14-C15-C16 60°; C14-C15-C16-C17 -97°; hydrogen bond N11-H···O3 1.98 Å", "energy_above_the_lowest_kj_per_mol": 7.68}
{"conformer": "5", "shape": "C1-S2-C5-C6 105°; C13-C14-C15-C16 -55°; C14-C15-C16-C17 -69°; hydrogen bond N11-H···O3 1.98 Å", "energy_above_the_lowest_kj_per_mol": 8.77}

## CS(=O)(=O)c1cccc2cc3conc3cc12

{"conformer": "1", "shape": "C1-S2-C5-C6 108°", "energy_above_the_lowest_kj_per_mol": 0.00}
{"conformer": "2", "shape": "C1-S2-C5-C6 0°", "energy_above_the_lowest_kj_per_mol": 16.06}

## CS(=O)(=O)c1cccc2ccc(C=O)nc12

{"conformer": "1", "shape": "C1-S2-C5-C6 -122°; C11-C12-C13-O14 2°", "energy_above_the_lowest_kj_per_mol": 0.00}
{"conformer": "2", "shape": "C1-S2-C5-C6 -128°; C11-C12-C13-O14 169°", "energy_above_the_lowest_kj_per_mol": 17.21}
{"conformer": "3", "shape": "C1-S2-C5-C6 0°; C11-C12-C13-O14 0°", "energy_above_the_lowest_kj_per_mol": 22.14}

## CS(=O)(=O)c1cccc2csnc12

{"conformer": "1", "shape": "C1-S2-C5-C6 124°", "energy_above_the_lowest_kj_per_mol": 0.00}
{"conformer": "2", "shape": "C1-S2-C5-C6 0°", "energy_above_the_lowest_kj_per_mol": 24.88}

## CS(=O)(=O)c1ccccc1C(=O)c1cc(S(N)(=O)=O)nnn1

{"conformer": "1", "shape": "C1-S2-C5-C6 77°; C9-C10-C11-O12 54°; C10-C11-C13-C14 -174°; C14-C15-S16-N17 125°; C15-S16-N17-H31 104°", "energy_above_the_lowest_kj_per_mol": 0.00}
{"conformer": "2", "shape": "C1-S2-C5-C6 -99°; C9-C10-C11-O12 97°; C10-C11-C13-C14 -166°; C14-C15-S16-N17 127°; C15-S16-N17-H31 104°", "energy_above_the_lowest_kj_per_mol": 3.30}
{"conformer": "3", "shape": "C1-S2-C5-C6 99°; C9-C10-C11-O12 -99°; C10-C11-C13-C14 163°; C14-C15-S16-N17 126°; C15-S16-N17-H31 103°", "energy_above_the_lowest_kj_per_mol": 5.18}